## Computed conformers of CS[C@@H](N)C(=O)NCCN (gas phase, atoms numbered as in the SMILES, hydrogens last, ±0.4 kJ/mol)

| conformer | shape | relative energy (kJ/mol) |
| --- | --- | --- |
| 1 | C1-S2-C3-N4 60°; S2-C3-N4-H15 -165°; S2-C3-C5-O6 -121°; C3-C5-N7-C8 -172°; C5-N7-C8-C9 79° | 0.00 |
| 2 | C1-S2-C3-N4 167°; S2-C3-N4-H15 -69°; S2-C3-C5-O6 55°; C3-C5-N7-C8 -173°; C5-N7-C8-C9 90° | 2.33 |
| 3 | C1-S2-C3-N4 169°; S2-C3-N4-H15 -73°; S2-C3-C5-O6 57°; C3-C5-N7-C8 -177°; C5-N7-C8-C9 83° | 2.68 |
| 4 | C1-S2-C3-N4 65°; S2-C3-N4-H15 175°; S2-C3-C5-O6 -140°; C3-C5-N7-C8 179°; C5-N7-C8-C9 -85° | 2.88 |
| 5 | C1-S2-C3-N4 171°; S2-C3-N4-H15 38°; S2-C3-C5-O6 62°; C3-C5-N7-C8 -178°; C5-N7-C8-C9 -80° | 4.97 |